# Effects of one substituent, computed (isolated molecules, 298.15 K, ±0.6 kcal/mol)

## Bond dissociation enthalpy

substituent,molecule,product,bond dissociation enthalpy (kcal/mol)
diazomethyl,CC(C)CNC(=O)CC=[N+]=[N-],CC(C)CNC(=O)[CH]C=[N+]=[N-] + [H],75.4
hydroxy,CC(C)CNC(=O)CO,CC(C)CNC(=O)[CH]O + [H],85.0
vinyl,C=CCC(=O)NCC(C)C,C=C[CH]C(=O)NCC(C)C + [H],85.7
ethynyl,C#CCC(=O)NCC(C)C,C#C[CH]C(=O)NCC(C)C + [H],86.9
amino,CC(C)CNC(=O)CN,CC(C)CNC(=O)[CH]N + [H],87.6
phenyl,CC(C)CNC(=O)Cc1ccccc1,CC(C)CNC(=O)[CH]c1ccccc1 + [H],89.3
methylthio,CSCC(=O)NCC(C)C,CS[CH]C(=O)NCC(C)C + [H],89.7
formyl,CC(C)CNC(=O)CC=O,CC(C)CNC(=O)[CH]C=O + [H],89.8
acetyl,CC(=O)CC(=O)NCC(C)C,CC(=O)[CH]C(=O)NCC(C)C + [H],90.9
methoxycarbonyl,COC(=O)CC(=O)NCC(C)C,COC(=O)[CH]C(=O)NCC(C)C + [H],92.7
carboxy,CC(C)CNC(=O)CC(=O)O,CC(C)CNC(=O)[CH]C(=O)O + [H],92.7
acetoxy,CC(=O)OCC(=O)NCC(C)C,CC(=O)O[CH]C(=O)NCC(C)C + [H],92.9
bromo,CC(C)CNC(=O)CBr,CC(C)CNC(=O)[CH]Br + [H],94.5
isopropyl,CC(C)CNC(=O)CC(C)C,CC(C)[CH]C(=O)NCC(C)C + [H],95.1
tert-butyl,CC(C)CNC(=O)CC(C)(C)C,CC(C)CNC(=O)[CH]C(C)(C)C + [H],95.5
propargyl,C#CCCC(=O)NCC(C)C,C#CC[CH]C(=O)NCC(C)C + [H],95.7
nitro,CC(C)CNC(=O)C[N+](=O)[O-],CC(C)CNC(=O)[CH][N+](=O)[O-] + [H],95.9
aminomethyl,CC(C)CNC(=O)CCN,CC(C)CNC(=O)[CH]CN + [H],95.9
benzyl,CC(C)CNC(=O)CCc1ccccc1,CC(C)CNC(=O)[CH]Cc1ccccc1 + [H],96.7
methylsulfonyl,CC(C)CNC(=O)CS(C)(=O)=O,CC(C)CNC(=O)[CH]S(C)(=O)=O + [H],100.4

substituent,molecule,product,bond dissociation enthalpy (kcal/mol)
dimethylamino,COC(=O)c1cccc(N(C)C)n1,COC(=O)c1cc[c]c(N(C)C)n1 + [H],111.3
phenyl,COC(=O)c1cccc(-c2ccccc2)n1,COC(=O)c1cc[c]c(-c2ccccc2)n1 + [H],111.8
tert-butyl,COC(=O)c1cccc(C(C)(C)C)n1,COC(=O)c1cc[c]c(C(C)(C)C)n1 + [H],112.0
ethyl,CCc1cccc(C(=O)OC)n1,CCc1[c]ccc(C(=O)OC)n1 + [H],113.0
isopropyl,COC(=O)c1cccc(C(C)C)n1,COC(=O)c1cc[c]c(C(C)C)n1 + [H],113.0
aminomethyl,COC(=O)c1cccc(CN)n1,COC(=O)c1cc[c]c(CN)n1 + [H],113.1
amino,COC(=O)c1cccc(N)n1,COC(=O)c1cc[c]c(N)n1 + [H],113.1
cyclopropyl,COC(=O)c1cccc(C2CC2)n1,COC(=O)c1cc[c]c(C2CC2)n1 + [H],113.2
H,COC(=O)c1ccccn1 (2-methoxycarbonylpyridine),COC(=O)c1cc[c]cn1 + [H],113.5
methylthio,COC(=O)c1cccc(SC)n1,COC(=O)c1cc[c]c(SC)n1 + [H],113.8
acetamido,COC(=O)c1cccc(NC(C)=O)n1,COC(=O)c1cc[c]c(NC(C)=O)n1 + [H],114.3
trifluoromethyl,COC(=O)c1cccc(C(F)(F)F)n1,COC(=O)c1cc[c]c(C(F)(F)F)n1 + [H],114.8
chloro,COC(=O)c1cccc(Cl)n1,COC(=O)c1cc[c]c(Cl)n1 + [H],114.8
methoxy,COC(=O)c1cccc(OC)n1,COC(=O)c1cc[c]c(OC)n1 + [H],114.8
cyano,COC(=O)c1cccc(C#N)n1,COC(=O)c1cc[c]c(C#N)n1 + [H],114.9
hydroxy,COC(=O)c1cccc(O)n1,COC(=O)c1cc[c]c(O)n1 + [H],115.0
formyl,COC(=O)c1cccc(C=O)n1,COC(=O)c1cc[c]c(C=O)n1 + [H],115.4
nitro,COC(=O)c1cccc([N+](=O)[O-])n1,COC(=O)c1cc[c]c([N+](=O)[O-])n1 + [H],115.6
carboxy,COC(=O)c1cccc(C(=O)O)n1,COC(=O)c1cc[c]c(C(=O)O)n1 + [H],116.1
methylsulfonyl,COC(=O)c1cccc(S(C)(=O)=O)n1,COC(=O)c1cc[c]c(S(C)(=O)=O)n1 + [H],116.2

## Proton affinity

substituent,molecule,product,proton affinity (kcal/mol)
cyano,N#CCOCS,N#CC[OH+]CS,174.2
nitro,O=[N+]([O-])COCS,O=[N+]([O-])C[OH+]CS,175.9
fluoro,FCOCS,FC[OH+]CS,178.6
bromo,SCOCBr,SC[OH+]CBr,179.4
chloro,SCOCCl,SC[OH+]CCl,179.5
difluoromethyl,FC(F)COCS,FC(F)C[OH+]CS,183.9
methylsulfonyl,CS(=O)(=O)COCS,CS(=O)(=O)C[OH+]CS,184.5
mercapto,SCOCS,SC[OH+]CS,186.4
ethynyl,C#CCOCS,C#CC[OH+]CS,187.1
H,COCS,C[OH+]CS,187.8
hydroxy,OCOCS,OC[OH+]CS,188.3
formyl,O=CCOCS,O=CC[OH+]CS,191.1
carboxy,O=C(O)COCS,O=C(O)C[OH+]CS,191.1
methylthio,CSCOCS,CSC[OH+]CS,191.3
phenoxy,SCOCOc1ccccc1,SC[OH+]COc1ccccc1,192.0
acetoxy,CC(=O)OCOCS,CC(=O)OC[OH+]CS,193.0
vinyl,C=CCOCS,C=CC[OH+]CS,193.7
tert-butyl,CC(C)(C)COCS,CC(C)(C)C[OH+]CS,195.7
phenyl,SCOCc1ccccc1,SC[OH+]Cc1ccccc1,196.4
acetyl,CC(=O)COCS,CC(=O)C[OH+]CS,197.2